## Computed bond strengths of CC(=S)C1CO1 (isolated molecules, 298.15 K, some bonds left out, ±0.4 kcal/mol)

| bond | radicals formed | bond dissociation enthalpy (kcal/mol) |
| --- | --- | --- |
| C-H | [CH2]C(=S)C1CO1 + [H] (hydrogen atom) | 83.9 |
| C-C | [CH3] (methyl radical) + S=[C]C1CO1 | 86.7 |
| C-C | C[C]=S + [CH]1CO1 | 90.7 |
| C-H | CC(=S)C1[CH]O1 + [H] (hydrogen atom) | 103.7 |